## Calculated conformers (gas phase, atoms numbered as in the SMILES, hydrogens last, ±0.004 eV)

### C[C@H](CNN)[C@H]1C[C@@H]2[C@H]1[C@@H](N[C@H]1CCCN1)CC[C@@H]2B(O)O

conformer: shape | energy above the lowest (eV)
1: C1-C2-C3-N4 166°; C2-C3-N4-N5 -173°; C3-N4-N5-H30 -86°; C1-C2-C6-C7 179°; C9-C10-N11-C12 95° | 0.000
2: C1-C2-C3-N4 164°; C2-C3-N4-N5 -180°; C3-N4-N5-H30 -161°; C1-C2-C6-C7 176°; C9-C10-N11-C12 75° | 0.060
3: C1-C2-C3-N4 161°; C2-C3-N4-N5 -174°; C3-N4-N5-H30 -87°; C1-C2-C6-C7 172°; C9-C10-N11-C12 -140° | 0.087
4: C1-C2-C3-N4 -65°; C2-C3-N4-N5 91°; C3-N4-N5-H30 -155°; C1-C2-C6-C7 175°; C9-C10-N11-C12 70° | 0.192

### C[C@H](CNN)[C@@H]1C[C@H]2[C@@H]1[C@H](N[C@H]1CCCN1)CC[C@H]2B(O)O

1: C1-C2-C3-N4 70°; C2-C3-N4-N5 75°; C3-N4-N5-H30 -99°; C1-C2-C6-C7 -53°; C9-C10-N11-C12 -76° | 0.000
2: C1-C2-C3-N4 -176°; C2-C3-N4-N5 -171°; C3-N4-N5-H30 83°; C1-C2-C6-C7 -43°; C9-C10-N11-C12 -59°; hydrogen bond N4-H···N11 2.24 Å | 0.097
3: C1-C2-C3-N4 73°; C2-C3-N4-N5 175°; C3-N4-N5-H30 -29°; C1-C2-C6-C7 -54°; C9-C10-N11-C12 167° | 0.153
4: C1-C2-C3-N4 58°; C2-C3-N4-N5 -96°; C3-N4-N5-H30 -87°; C1-C2-C6-C7 174°; C9-C10-N11-C12 168° | 0.213
5: C1-C2-C3-N4 -62°; C2-C3-N4-N5 -175°; C3-N4-N5-H30 -82°; C1-C2-C6-C7 -56°; C9-C10-N11-C12 -52° | 0.241

### C[C@H](CNN)[C@@H]1C[C@H]2[C@@H]1[C@H](N[C@H]1CCCN1)CC[C@@H]2B(O)O

1: C1-C2-C3-N4 54°; C2-C3-N4-N5 59°; C3-N4-N5-H30 161°; C1-C2-C6-C7 -52°; C9-C10-N11-C12 153° | 0.000
2: C1-C2-C3-N4 57°; C2-C3-N4-N5 74°; C3-N4-N5-H30 28°; C1-C2-C6-C7 -174°; C9-C10-N11-C12 172° | 0.171
3: C1-C2-C3-N4 167°; C2-C3-N4-N5 -179°; C3-N4-N5-H30 82°; C1-C2-C6-C7 28°; C9-C10-N11-C12 177° | 0.272
4: C1-C2-C3-N4 74°; C2-C3-N4-N5 -88°; C3-N4-N5-H30 157°; C1-C2-C6-C7 -58°; C9-C10-N11-C12 144° | 0.295
5: C1-C2-C3-N4 74°; C2-C3-N4-N5 -174°; C3-N4-N5-H30 -158°; C1-C2-C6-C7 -176°; C9-C10-N11-C12 -180° | 0.403

### O=C(O)[C@H]1NC(=O)[C@@H]1C1CCC1

1: O1-C2-O3-H13 -1°; O1-C2-C4-N5 -3°; C6-C8-C9-C10 -42° | 0.000
2: O1-C2-O3-H13 -1°; O1-C2-C4-N5 -2°; C6-C8-C9-C10 -161° | 0.019
3: O1-C2-O3-H13 0°; O1-C2-C4-N5 -1°; C6-C8-C9-C10 76° | 0.033
4: O1-C2-O3-H13 1°; O1-C2-C4-N5 164°; C6-C8-C9-C10 62° | 0.035
5: O1-C2-O3-H13 1°; O1-C2-C4-N5 164°; C6-C8-C9-C10 -160° | 0.054

### O=C(O)[C@@H]1NC(=O)[C@@H]1C1CCC1

1: O1-C2-O3-H13 1°; O1-C2-C4-N5 -4°; C6-C8-C9-C10 -38° | 0.000
2: O1-C2-O3-H13 1°; O1-C2-C4-N5 6°; C6-C8-C9-C10 177° | 0.034
3: O1-C2-O3-H13 -1°; O1-C2-C4-N5 176°; C6-C8-C9-C10 67° | 0.034
4: O1-C2-O3-H13 1°; O1-C2-C4-N5 5°; C6-C8-C9-C10 175° | 0.051
5: O1-C2-O3-H13 0°; O1-C2-C4-N5 -172°; C6-C8-C9-C10 179° | 0.065

### C=C(CO/C=C/C(C)=O)C(=O)O

1: C1-C2-C3-O4 2°; C2-C3-O4-C5 179°; C3-O4-C5-C6 1°; C5-C6-C7-C8 -178°; C1-C2-C10-O11 179° | 0.000
2: C1-C2-C3-O4 -1°; C2-C3-O4-C5 -180°; C3-O4-C5-C6 0°; C5-C6-C7-C8 -1°; C1-C2-C10-O11 180° | 0.013
3: C1-C2-C3-O4 5°; C2-C3-O4-C5 82°; C3-O4-C5-C6 -3°; C5-C6-C7-C8 -180°; C1-C2-C10-O11 -178° | 0.032
4: C1-C2-C3-O4 -4°; C2-C3-O4-C5 -82°; C3-O4-C5-C6 5°; C5-C6-C7-C8 0°; C1-C2-C10-O11 -179° | 0.040
5: C1-C2-C3-O4 -1°; C2-C3-O4-C5 180°; C3-O4-C5-C6 0°; C5-C6-C7-C8 179°; C1-C2-C10-O11 0° | 0.041